**Reaction enthalpies from bond strengths, computed (gas phase, 298.15 K, bond dissociation enthalpies in kJ/mol, machine-learned potential, ±2 kJ/mol)**

COC(C)(O)CCO + S (hydrogen sulfide) → COC(C)(O)S + CCO (ethanol): ΔH 34.1 kJ/mol
  broken: C-C in COC(C)(O)CCO 377.7, S-H in S (hydrogen sulfide) 380.5
  formed: C-S in COC(C)(O)S 297.8, C-H in CCO (ethanol) 426.3

C#Cc1nc(C=C)cs1 + C (methane) → C#CC (propyne) + C=Cc1cscn1: ΔH 15.4 kJ/mol
  broken: C-C in C#Cc1nc(C=C)cs1 570.6, C-H in C (methane) 438.0
  formed: C-C in C#CC (propyne) 528.0, C-H in C=Cc1cscn1 465.2